Computed effects of one substituent (isolated molecules, 298.15 K, from a machine-learned potential, ±2 kJ/mol):

**Bond dissociation enthalpy**

| substituent | molecule | product | bond dissociation enthalpy (kJ/mol) |
| --- | --- | --- | --- |
| vinyl | C=CCC(N)CC(C)C | C=CCC(N)[CH]C(C)C + [H] | 412.7 |
| aminomethyl | CC(C)CC(N)CCN | CC(C)[CH]C(N)CCN + [H] | 414.6 |
| phenyl | CC(C)CC(N)Cc1ccccc1 | CC(C)[CH]C(N)Cc1ccccc1 + [H] | 416.4 |
| amino | CC(C)CC(N)CN | CC(C)[CH]C(N)CN + [H] | 416.4 |
| trifluoromethyl | CC(C)CC(N)CC(F)(F)F | CC(C)[CH]C(N)CC(F)(F)F + [H] | 416.6 |
| methoxycarbonyl | COC(=O)CC(N)CC(C)C | COC(=O)CC(N)[CH]C(C)C + [H] | 416.7 |
| fluoro | CC(C)CC(N)CF | CC(C)[CH]C(N)CF + [H] | 417.5 |
| H | CC(C)CC(C)N | CC(C)[CH]C(C)N + [H] | 417.6 |
| methylsulfonyl | CC(C)CC(N)CS(C)(=O)=O | CC(C)[CH]C(N)CS(C)(=O)=O + [H] | 417.6 |
| methylthio | CSCC(N)CC(C)C | CSCC(N)[CH]C(C)C + [H] | 417.8 |
| benzyl | CC(C)CC(N)CCc1ccccc1 | CC(C)[CH]C(N)CCc1ccccc1 + [H] | 418.1 |
| cyclopropyl | CC(C)CC(N)CC1CC1 | CC(C)[CH]C(N)CC1CC1 + [H] | 422.0 |

| substituent | molecule | product | bond dissociation enthalpy (kJ/mol) |
| --- | --- | --- | --- |
| H | CN(C)C(=O)CCCl | C[N]C + O=[C]CCCl | 383.0 |
| cyclobutyl | CN(CC1CCC1)C(=O)CCCl | C[N]CC1CCC1 + O=[C]CCCl | 383.7 |
| ethynyl | C#CCN(C)C(=O)CCCl | C#CC[N]C + O=[C]CCCl | 386.6 |
| 4-methylphenyl | Cc1ccc(CN(C)C(=O)CCCl)cc1 | C[N]Cc1ccc(C)cc1 + O=[C]CCCl | 389.5 |
| hydroxy | CN(CO)C(=O)CCCl | C[N]CO + O=[C]CCCl | 389.8 |
| methoxycarbonyl | COC(=O)CN(C)C(=O)CCCl | C[N]CC(=O)OC + O=[C]CCCl | 396.2 |

**Proton affinity**

| substituent | molecule | product | proton affinity (kJ/mol) |
| --- | --- | --- | --- |
| methylsulfonyl | CS(=O)(=O)CC(=O)C(O)CCl | CS(=O)(=O)CC(=[OH+])C(O)CCl | 801.3 |
| chloromethyl | O=C(CCCl)C(O)CCl | OC(CCl)C(=[OH+])CCCl | 812.3 |
| H | CC(=O)C(O)CCl | CC(=[OH+])C(O)CCl | 822.1 |
| methylthio | CSCC(=O)C(O)CCl | CSCC(=[OH+])C(O)CCl | 837.1 |
| dimethylphosphino | CP(C)CC(=O)C(O)CCl | CP(C)CC(=[OH+])C(O)CCl | 852.4 |
| methoxymethyl | COCCC(=O)C(O)CCl | COCCC(=[OH+])C(O)CCl | 864.7 |